# Enthalpies of isomers of C18H27NO2 (calculated, gas phase, 298.15 K, ±0.3 kcal/mol)

isomer	relative enthalpy (kcal/mol)
CC#C[C@H]1CC[C@H](C(=O)C[C@@H]2CCCC[C@H]2C(N)=O)CC1	0.0
CC#C[C@H]1CC[C@@H](C(=O)C[C@@H]2CCCC[C@@H]2C(N)=O)CC1	0.4
CC#C[C@H]1CC[C@H](C(=O)C[C@@H]2CCCC[C@@H]2C(N)=O)CC1	0.6
CC#C[C@H]1CC[C@@H](C(=O)C[C@@H]2CCCC[C@H]2C(N)=O)CC1	4.9